Calculated geometry (isolated molecules, Å, at the energy minimum):

17
C5H8BrF3
Br 0.79 0.68 2.49
C 0.86 -0.51 0.94
C -1.20 1.46 -1.66
H 1.57 -2.10 2.22
H -2.19 1.47 -1.20
H 0.85 1.22 -1.26
C -0.08 1.17 -0.70
H -0.19 -2.09 1.96
H -1.20 -0.25 0.48
C -0.24 -0.19 -0.04
H -0.23 -0.97 -0.80
H -0.07 1.96 0.04
F 0.93 -2.80 0.45
F -1.00 2.66 -2.26
C 0.78 -1.91 1.50
F -1.22 0.52 -2.66
H 1.84 -0.34 0.50

Structure: FC[C@H](Br)CCC(F)F

18
C5H7BrF4O
Br 0.76 2.44 -0.82
H -1.14 0.87 -0.62
C 0.77 -0.45 0.85
F -1.19 -0.41 -2.93
H 1.35 -1.33 1.15
F 0.05 -1.70 3.21
F -0.02 0.43 3.35
C -0.20 0.77 -1.15
C -0.58 -0.62 2.75
O -0.54 -0.53 1.42
H 1.58 -0.43 -1.12
H 0.50 0.65 -3.19
C 0.60 -0.42 -0.65
C -0.44 0.72 -2.64
H -1.00 1.59 -2.98
H 1.27 0.45 1.21
H 0.07 -1.32 -0.97
F -1.84 -0.68 3.13

Structure: FC[C@H](Br)CCOC(F)(F)F

15
C4H5BrF4O
O 0.75 -1.10 -0.71
H 0.78 0.13 1.50
C -0.21 -0.13 -0.34
C -1.16 0.99 1.70
C 1.47 -0.83 -1.82
F 2.20 0.27 -1.68
H -0.54 -1.05 1.56
F 2.27 -1.85 -2.03
C -0.24 -0.07 1.17
H -2.19 0.84 1.38
F 0.70 -0.65 -2.89
H 0.01 0.83 -0.79
H -1.12 1.03 2.79
F -0.75 2.23 1.22
Br -1.96 -0.65 -1.05

Structure: FCC[C@H](Br)OC(F)(F)F